Bond strengths (computed, gas phase, 298.15 K, some bonds left out, from a machine-learned potential, ±1.8 kJ/mol):

**CCC(C)CCN**

| bond | radicals formed | bond dissociation enthalpy (kJ/mol) |
| --- | --- | --- |
| C-C | methyl radical, [CH3] + [CH2]C(C)CCN | 372 |
| C-C | ethyl radical, [CH2]C + C[CH]CCN | 359 |
| C-C | CC[CH]CCN + methyl radical, [CH3] | 364 |
| C-C | C[CH]CC + [CH2]CN | 363 |
| C-C | [CH2]C(C)CC + [CH2]N | 340 |
| C-N | [CH2]CC(C)CC + amino radical, [NH2] | 356 |
| C-H | [CH2]CC(C)CCN + hydrogen atom, [H] | 423 |
| C-H | C[CH]C(C)CCN + hydrogen atom, [H] | 412 |
| C-H | CC[C](C)CCN + hydrogen atom, [H] | 403 |
| C-H | [CH2]C(CC)CCN + hydrogen atom, [H] | 423 |
| C-H | CCC(C)[CH]CN + hydrogen atom, [H] | 416 |
| C-H | CCC(C)C[CH]N + hydrogen atom, [H] | 383 |
| N-H | CCC(C)CC[NH] + hydrogen atom, [H] | 415 |

**OCC1OC1O**

| bond | radicals formed | bond dissociation enthalpy (kJ/mol) |
| --- | --- | --- |
| C-O | hydroxyl radical, [OH] + [CH2]C1OC1O | 394 |
| C-C | [CH2]O + OC1[CH]O1 | 394 |
| C-O | OCC1[CH]O1 + hydroxyl radical, [OH] | 452 |
| O-H | [O]CC1OC1O + hydrogen atom, [H] | 450 |
| C-H | O[CH]C1OC1O + hydrogen atom, [H] | 390 |
| C-H | OC[C]1OC1O + hydrogen atom, [H] | 425 |
| C-H | OCC1O[C]1O + hydrogen atom, [H] | 442 |
| O-H | [O]C1OC1CO + hydrogen atom, [H] | 419 |

**CCCSCC(=O)OC**

| bond | radicals formed | bond dissociation enthalpy (kJ/mol) |
| --- | --- | --- |
| C-C | methyl radical, [CH3] + [CH2]CSCC(=O)OC | 374 |
| C-C | ethyl radical, [CH2]C + [CH2]SCC(=O)OC | 345 |
| C-S | [CH2]CC + COC(=O)C[S] | 315 |
| C-S | CCC[S] + [CH2]C(=O)OC | 288 |
| C-C | [CH2]SCCC + CO[C]=O | 355 |
| C-O | CCCSC[C]=O + methoxy radical, C[O] | 418 |
| C-H | [CH2]CCSCC(=O)OC + hydrogen atom, [H] | 425 |
| C-H | C[CH]CSCC(=O)OC + hydrogen atom, [H] | 405 |
| C-H | CC[CH]SCC(=O)OC + hydrogen atom, [H] | 394 |
| C-H | CCCS[CH]C(=O)OC + hydrogen atom, [H] | 359 |
| C-H | [CH2]OC(=O)CSCCC + hydrogen atom, [H] | 416 |

**Cc1nc(O)co1**

| bond | radicals formed | bond dissociation enthalpy (kJ/mol) |
| --- | --- | --- |
| C-C | methyl radical, [CH3] + Oc1co[c]n1 | 477 |
| C-O | Cc1n[c]co1 + hydroxyl radical, [OH] | 492 |
| C-H | [CH2]c1nc(O)co1 + hydrogen atom, [H] | 370 |
| O-H | Cc1nc([O])co1 + hydrogen atom, [H] | 342 |
| C-H | Cc1nc(O)[c]o1 + hydrogen atom, [H] | 516 |

**OC(S)CBr**

| bond | radicals formed | bond dissociation enthalpy (kJ/mol) |
| --- | --- | --- |
| C-O | hydroxyl radical, [OH] + S[CH]CBr | 367 |
| C-S | O[CH]CBr + sulfanyl radical, [SH] | 283 |
| C-C | O[CH]S + [CH2]Br | 350 |
| C-Br | [CH2]C(O)S + bromine atom, [Br] | 292 |
| O-H | [O]C(S)CBr + hydrogen atom, [H] | 439 |
| C-H | O[C](S)CBr + hydrogen atom, [H] | 370 |
| S-H | OC([S])CBr + hydrogen atom, [H] | 369 |
| C-H | OC(S)[CH]Br + hydrogen atom, [H] | 415 |

**N#CCCS(=O)(=O)O**

| bond | radicals formed | bond dissociation enthalpy (kJ/mol) |
| --- | --- | --- |
| C-C | [C]#N + [CH2]CS(=O)(=O)O | 499 |
| C-C | [CH2]C#N + [CH2]S(=O)(=O)O | 355 |
| C-S | [CH2]CC#N + O=[S](=O)O | 328 |
| O-S | N#CCC[S](=O)=O + hydroxyl radical, [OH] | 385 |
| C-H | N#C[CH]CS(=O)(=O)O + hydrogen atom, [H] | 395 |
| C-H | N#CC[CH]S(=O)(=O)O + hydrogen atom, [H] | 429 |
| O-H | N#CCCS([O])(=O)=O + hydrogen atom, [H] | 460 |